Proton affinities, computed (isolated molecules, 298.15 K, ±0.5 kcal/mol)

**NCC(=O)OC[N+](=O)[O-]**

ion formed: atom, proton affinity (kcal/mol)
[NH3+]CC(=O)OC[N+](=O)[O-]: N, 208.7

**C#CNC(N)=O**

C#CNC(N)=[OH+]: O, 204.1

**C=C(C)COC(=O)O**

C=C(C)COC(O)=[OH+]: O, 195.3
C=C(C)C[OH+]C(=O)O: O, 176.1
C=C(C)COC(=O)[OH2+]: O, 171.1